## Conformers of FC[C@H]1N[C@@H]1S, calculated (gas phase, atoms numbered as in the SMILES, hydrogens last, ±0.4 kJ/mol)

| conformer | shape | relative energy (kJ/mol) |
| --- | --- | --- |
| 1 | F1-C2-C3-N4 -156°; N4-C5-S6-H12 79° | 0.0 |
| 2 | F1-C2-C3-N4 -51°; N4-C5-S6-H12 81° | 4.9 |
| 3 | F1-C2-C3-N4 -158°; N4-C5-S6-H12 -138° | 5.3 |
| 4 | F1-C2-C3-N4 -40°; N4-C5-S6-H12 -29° | 8.5 |
| 5 | F1-C2-C3-N4 87°; N4-C5-S6-H12 -64° | 10.1 |